One bond to hydrogen stretched or pressed, computed positions (Å) and forces (meV/Å, ±9). Atoms in the order of the SMILES, hydrogens last

molecule,bond,relaxed length (Å),length (Å),"force on H, away from its neighbour (meV/Å)",energy above the relaxed shape (meV)
C[Si](C)(C)C[C@@H](C(=O)O)S(C)(=O)=O,C3–H17,1.091,1.004,3683,147

**C[Si](C)(C)C[C@@H](C(=O)O)S(C)(=O)=O**

atom,x (Å),y (Å),z (Å),Fx (meV/Å),Fy (meV/Å),Fz (meV/Å)
C1,0.081,2.384,1.027,19,0,-2
Si2,-0.589,0.693,1.446,-73,-27,5
C3,-0.152,0.244,3.202,-3446,-11,-439
C4,-2.438,0.659,1.195,9,-4,-30
C5,0.191,-0.620,0.331,7,40,-6
C6,-0.122,-0.470,-1.153,9,-17,-9
C7,0.618,0.682,-1.792,45,13,23
O8,1.802,0.871,-1.679,-37,-8,-8
O9,-0.195,1.478,-2.496,-18,-9,-1
S10,0.248,-1.969,-2.089,-38,-36,57
C11,1.944,-2.321,-1.753,21,30,-10
O12,-0.552,-3.013,-1.517,21,26,-16
O13,0.122,-1.642,-3.479,6,10,-41
H14,1.172,2.397,1.045,-5,3,3
H15,-0.277,3.118,1.749,0,5,-1
H16,-0.241,2.713,0.038,-6,0,-5
H17,0.843,0.238,3.337,3651,-22,484
H18,-0.577,0.962,3.905,-82,5,-12
H19,-0.532,-0.744,3.465,-64,30,-24
H20,-2.931,1.354,1.875,-6,8,12
H21,-2.710,0.951,0.179,-2,-4,6
H22,-2.846,-0.335,1.379,1,4,2
H23,-0.177,-1.594,0.662,-6,-22,7
H24,1.275,-0.608,0.472,3,-2,-1
H25,-1.192,-0.365,-1.343,0,4,6
H26,0.361,2.157,-2.901,11,12,-8
H27,2.056,-2.594,-0.708,-3,-1,3
H28,2.546,-1.454,-2.009,-15,-24,7
H29,2.183,-3.166,-2.395,0,-3,0